## Proton affinities (computed, gas phase, 298.15 K, from a machine-learned potential, ±0.6 kcal/mol)

### CCOC(=O)c1cccc(CC)c1

ion formed: atom; proton affinity (kcal/mol)
CCOC(=[OH+])c1cccc(CC)c1: O; 207.0
CC[OH+]C(=O)c1cccc(CC)c1: O; 185.8

### COC(=O)CP(C)c1snc(F)c1C(C)(C)CN

COC(=O)CP(C)c1snc(F)c1C(C)(C)C[NH3+]: N; 235.2
COC(=O)C[PH+](C)c1snc(F)c1C(C)(C)CN: P; 224.2
COC(=O)CP(C)c1s[nH+]c(F)c1C(C)(C)CN: N; 217.9